Enthalpies of homolysis (calculated, isolated molecules, 298.15 K, ±0.5 kcal/mol)

COC(=O)C1COC(F)C1

| bond | radicals formed | enthalpy of homolysis (kcal/mol) |
| --- | --- | --- |
| C-O | [CH3] (methyl radical) + [O]C(=O)C1COC(F)C1 | 88.7 |
| C-C | CO[C]=O + FC1C[CH]CO1 | 91.0 |
| C-H | COC(=O)[C]1COC(F)C1 + [H] (hydrogen atom) | 91.1 |
| C-H | COC(=O)C1[CH]OC(F)C1 + [H] (hydrogen atom) | 95.9 |
| C-H | [CH2]OC(=O)C1COC(F)C1 + [H] (hydrogen atom) | 99.7 |
| C-H | COC(=O)C1[CH]C(F)OC1 + [H] (hydrogen atom) | 100.9 |
| C-H | COC(=O)C1CO[C](F)C1 + [H] (hydrogen atom) | 100.9 |
| C-O | C[O] (methoxy radical) + O=[C]C1COC(F)C1 | 101.0 |
| C-F | COC(=O)C1C[CH]OC1 + [F] (fluorine atom) | 117.8 |

CC(=O)CN=CCO

| bond | radicals formed | enthalpy of homolysis (kcal/mol) |
| --- | --- | --- |
| C-C | C[C]=O (acetyl radical) + [CH2]N=CCO | 71.5 |
| C-N | [CH2]C(C)=O + [N]=CCO | 71.7 |
| C-H | CC(=O)CN=C[CH]O + [H] (hydrogen atom) | 78.8 |
| C-H | CC(=O)[CH]N=CCO + [H] (hydrogen atom) | 82.3 |
| C-O | [CH2]C=NCC(C)=O + [OH] (hydroxyl radical) | 84.4 |
| C-C | [CH3] (methyl radical) + O=[C]CN=CCO | 85.8 |
| C-C | [CH]=NCC(C)=O + [CH2]O | 89.6 |
| C-H | [CH2]C(=O)CN=CCO + [H] (hydrogen atom) | 95.9 |
| C-H | CC(=O)CN=[C]CO + [H] (hydrogen atom) | 99.6 |
| O-H | CC(=O)CN=CC[O] + [H] (hydrogen atom) | 108.6 |

O=C=CC=C[SiH3]

| bond | radicals formed | enthalpy of homolysis (kcal/mol) |
| --- | --- | --- |
| Si-H | O=C=CC=C[SiH2] + [H] (hydrogen atom) | 89.8 |
| C-H | O=C=[C]C=C[SiH3] + [H] (hydrogen atom) | 98.0 |
| C-Si | [CH]=CC=C=O + [SiH3] | 99.5 |
| C-H | O=C=C[C]=C[SiH3] + [H] (hydrogen atom) | 104.5 |
| C-H | O=C=CC=[C][SiH3] + [H] (hydrogen atom) | 104.8 |
| C-C | [CH]=C=O + [CH]=C[SiH3] | 105.5 |

C=C(C)c1ccc(OC)cc1

| bond | radicals formed | enthalpy of homolysis (kcal/mol) |
| --- | --- | --- |
| C-O | C=C(C)c1ccc([O])cc1 + [CH3] (methyl radical) | 62.1 |
| C-H | [CH2]C(=C)c1ccc(OC)cc1 + [H] (hydrogen atom) | 88.2 |
| C-C | C=[C]c1ccc(OC)cc1 + [CH3] (methyl radical) | 93.6 |
| C-H | [CH2]Oc1ccc(C(=C)C)cc1 + [H] (hydrogen atom) | 97.5 |
| C-O | C=C(C)c1cc[c]cc1 + C[O] (methoxy radical) | 102.0 |
| C-H | [CH]=C(C)c1ccc(OC)cc1 + [H] (hydrogen atom) | 111.4 |
| C-H | C=C(C)c1[c]cc(OC)cc1 + [H] (hydrogen atom) | 111.5 |
| C-H | C=C(C)c1c[c]c(OC)cc1 + [H] (hydrogen atom) | 112.3 |
| C-C | C=[C]C + COc1cc[c]cc1 | 113.5 |

C=Cc1nc(C)co1

| bond | radicals formed | enthalpy of homolysis (kcal/mol) |
| --- | --- | --- |
| C-H | [CH2]c1coc(C=C)n1 + [H] (hydrogen atom) | 91.1 |
| C-H | C=[C]c1nc(C)co1 + [H] (hydrogen atom) | 107.8 |
| C-C | C=Cc1n[c]co1 + [CH3] (methyl radical) | 111.6 |
| C-H | [CH]=Cc1nc(C)co1 + [H] (hydrogen atom) | 112.9 |
| C-H | C=Cc1nc(C)[c]o1 + [H] (hydrogen atom) | 121.1 |
| C-C | [CH]=C (vinyl radical) + Cc1co[c]n1 | 125.2 |

CN(C)CC(=O)C=CCC(C)(C)C

| bond | radicals formed | enthalpy of homolysis (kcal/mol) |
| --- | --- | --- |
| C-C | [CH2]C=CC(=O)CN(C)C + C[C](C)C (tert-butyl radical) | 69.5 |
| C-N | C[N]C + [CH2]C(=O)C=CCC(C)(C)C | 73.0 |
| C-C | [CH2]N(C)C + CC(C)(C)CC=C[C]=O | 74.4 |
| C-H | CN(C)[CH]C(=O)C=CCC(C)(C)C + [H] (hydrogen atom) | 76.6 |
| C-N | [CH3] (methyl radical) + C[N]CC(=O)C=CCC(C)(C)C | 78.9 |
| C-H | CN(C)CC(=O)C=C[CH]C(C)(C)C + [H] (hydrogen atom) | 84.8 |
| C-C | C[C](C)CC=CC(=O)CN(C)C + [CH3] (methyl radical) | 87.5 |
| C-H | [CH2]N(C)CC(=O)C=CCC(C)(C)C + [H] (hydrogen atom) | 93.0 |
| C-C | CN(C)C[C]=O + [CH]=CCC(C)(C)C | 95.8 |
| C-H | [CH2]C(C)(C)CC=CC(=O)CN(C)C + [H] (hydrogen atom) | 102.2 |
| C-C | [CH]=CC(=O)CN(C)C + [CH2]C(C)(C)C | 102.5 |
| C-H | CN(C)CC(=O)C=[C]CC(C)(C)C + [H] (hydrogen atom) | 107.0 |
| C-H | CN(C)CC(=O)[C]=CCC(C)(C)C + [H] (hydrogen atom) | 109.4 |